# Enthalpies of homolysis, computed (isolated molecules, 298.15 K, machine-learned potential, ±0.02 eV)

## CC(=O)Oc1cocc1C(N)=O

bond,radicals formed,enthalpy of homolysis (eV)
C-O,acetyl radical (C[C]=O) + NC(=O)c1cocc1[O],3.012
C-C,methyl radical ([CH3]) + NC(=O)c1cocc1O[C]=O,4.169
C-H,[CH2]C(=O)Oc1cocc1C(N)=O + hydrogen atom ([H]),4.265
C-N,CC(=O)Oc1cocc1[C]=O + amino radical ([NH2]),4.329
C-O,CC([O])=O + NC(=O)c1[c]coc1,4.554
C-C,CC(=O)Oc1[c]coc1 + N[C]=O,4.773
N-H,CC(=O)Oc1cocc1C([NH])=O + hydrogen atom ([H]),4.900
C-H,CC(=O)Oc1co[c]c1C(N)=O + hydrogen atom ([H]),5.251
C-H,CC(=O)Oc1[c]occ1C(N)=O + hydrogen atom ([H]),5.256

## CC(=O)Oc1cocc1C=O

bond,radicals formed,enthalpy of homolysis (eV)
C-O,acetyl radical (C[C]=O) + [O]c1cocc1C=O,3.174
C-H,CC(=O)Oc1cocc1[C]=O + hydrogen atom ([H]),3.896
C-C,methyl radical ([CH3]) + O=[C]Oc1cocc1C=O,4.189
C-H,[CH2]C(=O)Oc1cocc1C=O + hydrogen atom ([H]),4.262
C-O,CC([O])=O + O=Cc1[c]coc1,4.539
C-C,CC(=O)Oc1[c]coc1 + formyl radical ([CH]=O),4.582
C-H,CC(=O)Oc1co[c]c1C=O + hydrogen atom ([H]),5.181
C-H,CC(=O)Oc1[c]occ1C=O + hydrogen atom ([H]),5.270

## CC(=O)Oc1cocc1CN

bond,radicals formed,enthalpy of homolysis (eV)
C-O,acetyl radical (C[C]=O) + NCc1cocc1[O],3.089
C-N,[CH2]c1cocc1OC(C)=O + amino radical ([NH2]),3.225
C-H,CC(=O)Oc1cocc1[CH]N + hydrogen atom ([H]),3.591
C-C,methyl radical ([CH3]) + NCc1cocc1O[C]=O,4.147
C-H,[CH2]C(=O)Oc1cocc1CN + hydrogen atom ([H]),4.254
N-H,CC(=O)Oc1cocc1C[NH] + hydrogen atom ([H]),4.380
C-C,CC(=O)Oc1[c]coc1 + [CH2]N,4.520
C-O,CC([O])=O + NCc1[c]coc1,4.555
C-H,CC(=O)Oc1co[c]c1CN + hydrogen atom ([H]),5.195
C-H,CC(=O)Oc1[c]occ1CN + hydrogen atom ([H]),5.245

## CC(=O)Oc1cocc1Cl

bond,radicals formed,enthalpy of homolysis (eV)
C-O,acetyl radical (C[C]=O) + [O]c1cocc1Cl,3.159
C-C,methyl radical ([CH3]) + O=[C]Oc1cocc1Cl,4.180
C-H,[CH2]C(=O)Oc1cocc1Cl + hydrogen atom ([H]),4.258
C-Cl,CC(=O)Oc1[c]coc1 + chlorine atom ([Cl]),4.383
C-O,CC([O])=O + Clc1[c]coc1,4.558
C-H,CC(=O)Oc1[c]occ1Cl + hydrogen atom ([H]),5.256
C-H,CC(=O)Oc1co[c]c1Cl + hydrogen atom ([H]),5.265

## CC(=O)Oc1cocc1OC(C)=O

bond,radicals formed,enthalpy of homolysis (eV)
C-O,acetyl radical (C[C]=O) + CC(=O)Oc1cocc1[O],3.110
C-C,methyl radical ([CH3]) + CC(=O)Oc1cocc1O[C]=O,4.142
C-H,[CH2]C(=O)Oc1cocc1OC(C)=O + hydrogen atom ([H]),4.256
C-O,CC([O])=O + CC(=O)Oc1[c]coc1,4.523
C-H,CC(=O)Oc1[c]occ1OC(C)=O + hydrogen atom ([H]),5.251

## CC(=O)Oc1cocc1[N+](=O)[O-]

bond,radicals formed,enthalpy of homolysis (eV)
C-N,CC(=O)Oc1[c]coc1 + O=[N+][O-],3.283
C-O,acetyl radical (C[C]=O) + [O]c1cocc1[N+](=O)[O-],3.296
C-C,methyl radical ([CH3]) + O=[C]Oc1cocc1[N+](=O)[O-],4.208
C-H,[CH2]C(=O)Oc1cocc1[N+](=O)[O-] + hydrogen atom ([H]),4.274
C-O,CC([O])=O + O=[N+]([O-])c1[c]coc1,4.522
C-H,CC(=O)Oc1[c]occ1[N+](=O)[O-] + hydrogen atom ([H]),5.280
C-H,CC(=O)Oc1co[c]c1[N+](=O)[O-] + hydrogen atom ([H]),5.296

## CC(=O)c1ccoc1

bond,radicals formed,enthalpy of homolysis (eV)
C-C,methyl radical ([CH3]) + O=[C]c1ccoc1,3.703
C-H,[CH2]C(=O)c1ccoc1 + hydrogen atom ([H]),4.189
C-C,acetyl radical (C[C]=O) + [c]1ccoc1,4.582
C-H,CC(=O)c1[c]occ1 + hydrogen atom ([H]),5.181
C-H,CC(=O)c1c[c]oc1 + hydrogen atom ([H]),5.217
C-H,CC(=O)c1[c]coc1 + hydrogen atom ([H]),5.236

## CC(=O)c1cocc1-c1ccccc1

bond,radicals formed,enthalpy of homolysis (eV)
C-C,methyl radical ([CH3]) + O=[C]c1cocc1-c1ccccc1,3.637
C-H,[CH2]C(=O)c1cocc1-c1ccccc1 + hydrogen atom ([H]),4.149
C-C,acetyl radical (C[C]=O) + [c]1cocc1-c1ccccc1,4.472
C-H,CC(=O)c1cocc1-c1c[c]ccc1 + hydrogen atom ([H]),4.885
C-H,CC(=O)c1cocc1-c1cc[c]cc1 + hydrogen atom ([H]),4.893
C-H,CC(=O)c1cocc1-c1[c]cccc1 + hydrogen atom ([H]),4.908
C-H,CC(=O)c1[c]occ1-c1ccccc1 + hydrogen atom ([H]),5.155
C-H,CC(=O)c1co[c]c1-c1ccccc1 + hydrogen atom ([H]),5.226
C-C,CC(=O)c1[c]coc1 + phenyl radical ([c]1ccccc1),5.349